## Bond dissociation enthalpies (calculated, gas phase, 298.15 K, machine-learned potential, ±2 kJ/mol)

### CC(C)c1cccc(C=O)n1

| bond | radicals formed | bond dissociation enthalpy (kJ/mol) |
| --- | --- | --- |
| C-C | methyl radical ([CH3]) + C[CH]c1cccc(C=O)n1 | 323 |
| C-H | C[C](C)c1cccc(C=O)n1 + hydrogen atom ([H]) | 362 |
| C-H | CC(C)c1cccc([C]=O)n1 + hydrogen atom ([H]) | 390 |
| C-C | CC(C)c1ccc[c]n1 + formyl radical ([CH]=O) | 392 |
| C-C | isopropyl radical (C[CH]C) + O=Cc1ccc[c]n1 | 414 |
| C-H | [CH2]C(C)c1cccc(C=O)n1 + hydrogen atom ([H]) | 427 |
| C-H | CC(C)c1c[c]cc(C=O)n1 + hydrogen atom ([H]) | 469 |
| C-H | CC(C)c1[c]ccc(C=O)n1 + hydrogen atom ([H]) | 473 |
| C-H | CC(C)c1cc[c]c(C=O)n1 + hydrogen atom ([H]) | 483 |

### CC(C)c1cccc(CN)n1

| bond | radicals formed | bond dissociation enthalpy (kJ/mol) |
| --- | --- | --- |
| C-N | [CH2]c1cccc(C(C)C)n1 + amino radical ([NH2]) | 314 |
| C-H | CC(C)c1cccc([CH]N)n1 + hydrogen atom ([H]) | 322 |
| C-C | methyl radical ([CH3]) + C[CH]c1cccc(CN)n1 | 323 |
| C-H | C[C](C)c1cccc(CN)n1 + hydrogen atom ([H]) | 363 |
| C-C | CC(C)c1ccc[c]n1 + [CH2]N | 384 |
| C-C | isopropyl radical (C[CH]C) + NCc1ccc[c]n1 | 409 |
| N-H | CC(C)c1cccc(C[NH])n1 + hydrogen atom ([H]) | 418 |
| C-H | [CH2]C(C)c1cccc(CN)n1 + hydrogen atom ([H]) | 429 |
| C-H | CC(C)c1c[c]cc(CN)n1 + hydrogen atom ([H]) | 467 |
| C-H | CC(C)c1cc[c]c(CN)n1 + hydrogen atom ([H]) | 473 |
| C-H | CC(C)c1[c]ccc(CN)n1 + hydrogen atom ([H]) | 473 |

### CC(C)c1cccc(Cc2ccccc2)n1

| bond | radicals formed | bond dissociation enthalpy (kJ/mol) |
| --- | --- | --- |
| C-C | methyl radical ([CH3]) + C[CH]c1cccc(Cc2ccccc2)n1 | 323 |
| C-H | CC(C)c1cccc([CH]c2ccccc2)n1 + hydrogen atom ([H]) | 356 |
| C-H | C[C](C)c1cccc(Cc2ccccc2)n1 + hydrogen atom ([H]) | 363 |
| C-C | CC(C)c1ccc[c]n1 + benzyl radical ([CH2]c1ccccc1) | 364 |
| C-C | [CH2]c1cccc(C(C)C)n1 + phenyl radical ([c]1ccccc1) | 386 |
| C-C | isopropyl radical (C[CH]C) + [c]1cccc(Cc2ccccc2)n1 | 411 |
| C-H | [CH2]C(C)c1cccc(Cc2ccccc2)n1 + hydrogen atom ([H]) | 428 |
| C-H | CC(C)c1c[c]cc(Cc2ccccc2)n1 + hydrogen atom ([H]) | 467 |
| C-H | CC(C)c1cccc(Cc2c[c]ccc2)n1 + hydrogen atom ([H]) | 470 |
| C-H | CC(C)c1cccc(Cc2cc[c]cc2)n1 + hydrogen atom ([H]) | 472 |
| C-H | CC(C)c1[c]ccc(Cc2ccccc2)n1 + hydrogen atom ([H]) | 473 |
| C-H | CC(C)c1cc[c]c(Cc2ccccc2)n1 + hydrogen atom ([H]) | 473 |
| C-H | CC(C)c1cccc(Cc2[c]cccc2)n1 + hydrogen atom ([H]) | 474 |

### CC(C)c1cccc(N(C)C)n1

| bond | radicals formed | bond dissociation enthalpy (kJ/mol) |
| --- | --- | --- |
| C-N | C[N]c1cccc(C(C)C)n1 + methyl radical ([CH3]) | 308 |
| C-C | methyl radical ([CH3]) + C[CH]c1cccc(N(C)C)n1 | 323 |
| C-H | C[C](C)c1cccc(N(C)C)n1 + hydrogen atom ([H]) | 363 |
| C-H | [CH2]N(C)c1cccc(C(C)C)n1 + hydrogen atom ([H]) | 378 |
| C-N | CC(C)c1ccc[c]n1 + C[N]C | 400 |
| C-C | isopropyl radical (C[CH]C) + CN(C)c1ccc[c]n1 | 407 |
| C-H | [CH2]C(C)c1cccc(N(C)C)n1 + hydrogen atom ([H]) | 428 |
| C-H | CC(C)c1cc[c]c(N(C)C)n1 + hydrogen atom ([H]) | 466 |
| C-H | CC(C)c1c[c]cc(N(C)C)n1 + hydrogen atom ([H]) | 467 |
| C-H | CC(C)c1[c]ccc(N(C)C)n1 + hydrogen atom ([H]) | 478 |

### CC(C)c1cccc(N)n1

| bond | radicals formed | bond dissociation enthalpy (kJ/mol) |
| --- | --- | --- |
| C-C | methyl radical ([CH3]) + C[CH]c1cccc(N)n1 | 322 |
| C-H | C[C](C)c1cccc(N)n1 + hydrogen atom ([H]) | 362 |
| N-H | CC(C)c1cccc([NH])n1 + hydrogen atom ([H]) | 397 |
| C-C | isopropyl radical (C[CH]C) + Nc1ccc[c]n1 | 410 |
| C-H | [CH2]C(C)c1cccc(N)n1 + hydrogen atom ([H]) | 428 |
| C-N | CC(C)c1ccc[c]n1 + amino radical ([NH2]) | 437 |
| C-H | CC(C)c1c[c]cc(N)n1 + hydrogen atom ([H]) | 468 |
| C-H | CC(C)c1cc[c]c(N)n1 + hydrogen atom ([H]) | 474 |
| C-H | CC(C)c1[c]ccc(N)n1 + hydrogen atom ([H]) | 478 |

### CC(C)c1cccc(O)n1

| bond | radicals formed | bond dissociation enthalpy (kJ/mol) |
| --- | --- | --- |
| C-C | methyl radical ([CH3]) + C[CH]c1cccc(O)n1 | 321 |
| C-H | C[C](C)c1cccc(O)n1 + hydrogen atom ([H]) | 361 |
| O-H | CC(C)c1cccc([O])n1 + hydrogen atom ([H]) | 403 |
| C-C | isopropyl radical (C[CH]C) + Oc1ccc[c]n1 | 415 |
| C-H | [CH2]C(C)c1cccc(O)n1 + hydrogen atom ([H]) | 429 |
| C-H | CC(C)c1c[c]cc(O)n1 + hydrogen atom ([H]) | 470 |
| C-H | CC(C)c1[c]ccc(O)n1 + hydrogen atom ([H]) | 479 |
| C-O | CC(C)c1ccc[c]n1 + hydroxyl radical ([OH]) | 479 |
| C-H | CC(C)c1cc[c]c(O)n1 + hydrogen atom ([H]) | 481 |